**Proton affinities (calculated, gas phase, 298.15 K, from a machine-learned potential, ±2 kJ/mol)**

CNCC(=O)N(C)C1CNCS1:

ion formed: atom; proton affinity (kJ/mol)
C[NH2+]CC(=O)N(C)C1CNCS1: N; 967
CNCC(=O)N(C)C1C[NH2+]CS1: N; 967
CNCC(=[OH+])N(C)C1CNCS1: O; 955
CNCC(=O)N(C)C1CNC[SH+]1: S; 882

CCc1ccc(CC)nc1:

CCc1ccc(CC)[nH+]c1: N; 966